**Calculated bond strengths (gas phase, 298.15 K, machine-learned potential, ±0.5 kcal/mol)**

CCCCC(C)[N+](=O)[O-]

bond,radicals formed,bond dissociation enthalpy (kcal/mol)
C-N,C[CH]CCCC + O=[N+][O-],63.4
C-C,[CH2]CCC + C[CH][N+](=O)[O-],87.2
C-C,CCCC[CH][N+](=O)[O-] + [CH3],88.0
C-C,[CH2]C + [CH2]CC(C)[N+](=O)[O-],89.2
C-C,[CH3] + [CH2]CCC(C)[N+](=O)[O-],89.8
C-C,[CH2]CC + [CH2]C(C)[N+](=O)[O-],91.2
C-H,CCCC[C](C)[N+](=O)[O-] + [H],93.8
C-H,C[CH]CCC(C)[N+](=O)[O-] + [H],98.6
C-H,CC[CH]CC(C)[N+](=O)[O-] + [H],99.3
C-H,CCC[CH]C(C)[N+](=O)[O-] + [H],99.6
C-H,[CH2]CCCC(C)[N+](=O)[O-] + [H],101.5
C-H,[CH2]C(CCCC)[N+](=O)[O-] + [H],103.0

CCCCC(C)c1ccccc1

bond,radicals formed,bond dissociation enthalpy (kcal/mol)
C-C,[CH2]CCC + C[CH]c1ccccc1,76.4
C-C,CCCC[CH]c1ccccc1 + [CH3],77.3
C-H,CCCC[C](C)c1ccccc1 + [H],87.2
C-C,[CH2]C + [CH2]CC(C)c1ccccc1,88.6
C-C,[CH3] + [CH2]CCC(C)c1ccccc1,89.3
C-C,[CH2]CC + [CH2]C(C)c1ccccc1,89.5
C-H,C[CH]CCC(C)c1ccccc1 + [H],98.3
C-H,CC[CH]CC(C)c1ccccc1 + [H],99.1
C-H,CCC[CH]C(C)c1ccccc1 + [H],99.2
C-C,C[CH]CCCC + [c]1ccccc1,101.4
C-H,[CH2]CCCC(C)c1ccccc1 + [H],101.4
C-H,[CH2]C(CCCC)c1ccccc1 + [H],101.5
C-H,CCCCC(C)c1c[c]ccc1 + [H],112.4
C-H,CCCCC(C)c1[c]cccc1 + [H],112.5
C-H,CCCCC(C)c1cc[c]cc1 + [H],112.9

COC(=O)C(C)CCBr

bond,radicals formed,bond dissociation enthalpy (kcal/mol)
C-Br,[CH2]CC(C)C(=O)OC + [Br],72.1
C-C,C[CH]C(=O)OC + [CH2]CBr,80.8
C-C,COC(=O)[CH]CCBr + [CH3],84.2
C-O,[CH3] + CC(CCBr)C([O])=O,88.4
C-C,[CH2]C(C)C(=O)OC + [CH2]Br,91.2
C-H,COC(=O)[C](C)CCBr + [H],91.2
C-C,CO[C]=O + C[CH]CCBr,93.0
C-H,COC(=O)C(C)[CH]CBr + [H],97.6
C-H,COC(=O)C(C)C[CH]Br + [H],98.9
C-H,[CH2]OC(=O)C(C)CCBr + [H],99.5
C-O,C[O] + CC([C]=O)CCBr,100.8
C-H,[CH2]C(CCBr)C(=O)OC + [H],102.2

COC(=O)C(C)CCC#N

bond,radicals formed,bond dissociation enthalpy (kcal/mol)
C-C,C[CH]C(=O)OC + [CH2]CC#N,84.3
C-C,COC(=O)[CH]CCC#N + [CH3],84.4
C-C,[CH2]C(C)C(=O)OC + [CH2]C#N,84.8
C-O,[CH3] + CC(CCC#N)C([O])=O,88.9
C-H,COC(=O)[C](C)CCC#N + [H],90.9
C-C,CO[C]=O + C[CH]CCC#N,93.1
C-H,COC(=O)C(C)C[CH]C#N + [H],93.4
C-H,[CH2]OC(=O)C(C)CCC#N + [H],99.6
C-H,COC(=O)C(C)[CH]CC#N + [H],101.1
C-O,C[O] + CC([C]=O)CCC#N,101.1
C-H,[CH2]C(CCC#N)C(=O)OC + [H],102.3
C-C,[CH2]CC(C)C(=O)OC + [C]#N,122.1

COC(=O)C(C)CCC(=O)O

bond,radicals formed,bond dissociation enthalpy (kcal/mol)
C-C,C[CH]C(=O)OC + [CH2]CC(=O)O,82.9
C-C,COC(=O)[CH]CCC(=O)O + [CH3],83.6
C-C,[CH2]C(C)C(=O)OC + [CH2]C(=O)O,87.4
C-O,[CH3] + CC(CCC(=O)O)C([O])=O,87.8
C-H,COC(=O)[C](C)CCC(=O)O + [H],91.6
C-C,CO[C]=O + C[CH]CCC(=O)O,92.9
C-C,[CH2]CC(C)C(=O)OC + O=[C]O,93.9
C-H,COC(=O)C(C)C[CH]C(=O)O + [H],94.2
C-H,[CH2]OC(=O)C(C)CCC(=O)O + [H],100.3
C-O,C[O] + CC([C]=O)CCC(=O)O,100.4
C-H,COC(=O)C(C)[CH]CC(=O)O + [H],100.5
C-H,[CH2]C(CCC(=O)O)C(=O)OC + [H],102.3
C-O,COC(=O)C(C)CC[C]=O + [OH],109.6
O-H,COC(=O)C(C)CCC([O])=O + [H],109.8

COC(=O)C(C)CCC(C)=O

bond,radicals formed,bond dissociation enthalpy (kcal/mol)
C-C,C[CH]C(=O)OC + [CH2]CC(C)=O,83.4
C-C,COC(=O)[CH]CCC(C)=O + [CH3],83.7
C-C,[CH2]CC(C)C(=O)OC + C[C]=O,85.1
C-C,COC(=O)C(C)CC[C]=O + [CH3],85.2
C-C,[CH2]C(C)C(=O)OC + [CH2]C(C)=O,86.0
C-O,[CH3] + CC(=O)CCC(C)C([O])=O,87.6
C-H,COC(=O)[C](C)CCC(C)=O + [H],90.9
C-H,COC(=O)C(C)C[CH]C(C)=O + [H],92.4
C-C,CO[C]=O + C[CH]CCC(C)=O,93.7
C-H,[CH2]C(=O)CCC(C)C(=O)OC + [H],97.6
C-H,[CH2]OC(=O)C(C)CCC(C)=O + [H],99.6
C-H,COC(=O)C(C)[CH]CC(C)=O + [H],99.9
C-O,C[O] + CC(=O)CCC(C)[C]=O,100.6
C-H,[CH2]C(CCC(C)=O)C(=O)OC + [H],101.7